# Tautomers, calculated (isolated molecules, 298.15 K, ±0.6 kcal/mol)

tautomer A: tautomer B, ΔH (A to B) (kcal/mol), ΔG (A to B) (kcal/mol), B at equilibrium (%)
- CN(C)C(CN)C(O)=NCC1CC1: CN(C)C(CN)C(=O)NCC1CC1, -14.8, -15.1, >99
- CN(C)C(CN)=C(O)NCC1CC1: CN(C)C(CN)C(=O)NCC1CC1, -24.1, -23.8, >99